**Calculated tautomers (gas phase, 298.15 K, ±1.7 kJ/mol)**

tautomer A: tautomer B, ΔH (A to B) (kJ/mol), ΔG (A to B) (kJ/mol)
- CC(=O)c1coc(=N)[nH]1: CC(=O)c1coc(N)n1, -35, -33
- C=C(O)c1coc(=N)[nH]1: CC(=O)c1coc(N)n1, -103, -105
- C=C(O)c1coc(N)n1: CC(=O)c1coc(N)n1, -45, -48
- C=C(O)c1coc(=S)[nH]1: CC(=O)c1coc(S)n1, -42, -46
- C=C(O)c1coc(S)n1: CC(=O)c1coc(S)n1, -46, -49
- CC(=O)c1coc(=S)[nH]1: CC(=O)c1coc(S)n1, 12, 11
- C=C(O)c1nc(C)co1: CC(=O)c1nc(C)co1, -30, -34
- C=C(O)c1ncco1: CC(=O)c1ncco1, -30, -35